Computed forces (±0.2 kcal/mol/Å), one bond to hydrogen stretched or pressed. Atoms in the order of the SMILES, hydrogens last

molecule	bond	relaxed length (Å)	length (Å)	force on H, away from its neighbour (kcal/mol/Å)	energy above the relaxed shape (kcal/mol)
C=CC[C@@H]1CC[C@@H]1C1CC1	C2–H13	1.086	1.195	-62.1	3.7
Cl[C@@H]1C=CCC[C@@H]1C1CCC1	C10–H24	1.088	1.196	-60.6	3.6
CO[C@@](O)(CCF)c1ccc([N+](=O)[O-])cc1	C1–H17	1.091	1.004	84.5	3.4
COC/C(O)=C/C1CC1	C8–H19	1.079	1.294	-95.8	12.6
N#C[C@@H]1N[C@H]1c1ccc(N)cc1	C12–H21	1.083	1.407	-109.1	23.9
C#CC[C@@H](O)/C=C/Oc1ccccc1	C4–H18	1.095	0.963	144.1	8.4
O[C@@H](CC(F)F)c1ccncc1	C12–H21	1.082	1.190	-63.6	3.8